Conformers, calculated (isolated molecules, atoms numbered as in the SMILES, hydrogens last, machine-learned potential, ±0.4 kJ/mol)

O=C(N[C@]1(OC(F)(F)F)CCCO1)N(CO)[C@@H]1NC[C@H](S)[C@H]1F:

conformer	shape	energy above the lowest (kJ/mol)
1	O1-C2-N3-C4 -10°; C2-N3-C4-O5 -177°; N3-C4-O5-C6 91°; C4-O5-C6-F7 -166°; O1-C2-N14-C15 -180°; hydrogen bond N3-H···O16 2.10 Å; hydrogen bond O16-H···N18 2.16 Å	0.00
2	O1-C2-N3-C4 -3°; C2-N3-C4-O5 -54°; N3-C4-O5-C6 -73°; C4-O5-C6-F7 39°; O1-C2-N14-C15 -179°; hydrogen bond N3-H···O16 2.04 Å; hydrogen bond O16-H···N18 2.15 Å	11.66
3	O1-C2-N3-C4 -6°; C2-N3-C4-O5 174°; N3-C4-O5-C6 -50°; C4-O5-C6-F7 -159°; O1-C2-N14-C15 -166°; hydrogen bond N3-H···O16 2.15 Å	15.87
4	O1-C2-N3-C4 -10°; C2-N3-C4-O5 173°; N3-C4-O5-C6 84°; C4-O5-C6-F7 -47°; O1-C2-N14-C15 4°; hydrogen bond O16-H···O1 2.24 Å	16.16
5	O1-C2-N3-C4 17°; C2-N3-C4-O5 70°; N3-C4-O5-C6 -178°; C4-O5-C6-F7 -52°; O1-C2-N14-C15 -158°; hydrogen bond N3-H···O16 2.10 Å	20.75

O=C(N[C@]1(OC(F)(F)F)CCCO1)N(CO)[C@@H]1NC[C@H](S)[C@@H]1F:

conformer	shape	energy above the lowest (kJ/mol)
1	O1-C2-N3-C4 -13°; C2-N3-C4-O5 -179°; N3-C4-O5-C6 91°; C4-O5-C6-F7 -167°; O1-C2-N14-C15 -8°; hydrogen bond N3-H···N18 1.97 Å	0.00
2	O1-C2-N3-C4 -9°; C2-N3-C4-O5 176°; N3-C4-O5-C6 -51°; C4-O5-C6-F7 -39°; O1-C2-N14-C15 -173°; hydrogen bond N3-H···O16 2.07 Å	0.06
3	O1-C2-N3-C4 14°; C2-N3-C4-O5 66°; N3-C4-O5-C6 80°; C4-O5-C6-F7 -45°; O1-C2-N14-C15 -165°; hydrogen bond N3-H···O16 2.10 Å	6.22
4	O1-C2-N3-C4 11°; C2-N3-C4-O5 64°; N3-C4-O5-C6 73°; C4-O5-C6-F7 -41°; O1-C2-N14-C15 5°; hydrogen bond N3-H···N18 1.90 Å; hydrogen bond O16-H···O1 2.15 Å	7.50
5	O1-C2-N3-C4 -11°; C2-N3-C4-O5 172°; N3-C4-O5-C6 86°; C4-O5-C6-F7 -46°; O1-C2-N14-C15 -7°; hydrogen bond N3-H···N18 2.00 Å	8.14

CS(=O)(=O)c1ccnc(F)n1:

conformer	shape	energy above the lowest (kJ/mol)
1	C1-S2-C5-C6 -141°	0.00
2	C1-S2-C5-C6 0°	23.08